**Effects of one substituent, calculated (isolated molecules, 298.15 K, from a machine-learned potential, ±2 kJ/mol)**

Bond dissociation enthalpy:

substituent: molecule | product | bond dissociation enthalpy (kJ/mol)
- ethynyl: C#Cc1cncc(C2CC2)c1 | C#Cc1[c]c(C2CC2)cnc1 + [H] | 472
- hydroxymethyl: OCc1cncc(C2CC2)c1 | OCc1[c]c(C2CC2)cnc1 + [H] | 469
- benzyl: c1ccc(Cc2cncc(C3CC3)c2)cc1 | [c]1c(Cc2ccccc2)cncc1C1CC1 + [H] | 468
- vinyl: C=Cc1cncc(C2CC2)c1 | C=Cc1[c]c(C2CC2)cnc1 + [H] | 465
- tert-butyl: CC(C)(C)c1cncc(C2CC2)c1 | CC(C)(C)c1[c]c(C2CC2)cnc1 + [H] | 461
- acetyl: CC(=O)c1cncc(C2CC2)c1 | CC(=O)c1[c]c(C2CC2)cnc1 + [H] | 472
- methylsulfonyl: CS(=O)(=O)c1cncc(C2CC2)c1 | CS(=O)(=O)c1[c]c(C2CC2)cnc1 + [H] | 474
- ethyl: CCc1cncc(C2CC2)c1 | CCc1[c]c(C2CC2)cnc1 + [H] | 465

- methoxy: COC(F)CP(C)C | CO[C](F)CP(C)C + [H] | 412
- formyl: CP(C)CC(F)C=O | CP(C)C[C](F)C=O + [H] | 352
- silyl: CP(C)CC(F)[SiH3] | CP(C)C[C](F)[SiH3] + [H] | 380
- H: CP(C)CCF | CP(C)C[CH]F + [H] | 410
- vinyl: C=CC(F)CP(C)C | C=C[C](F)CP(C)C + [H] | 343
- acetoxy: CC(=O)OC(F)CP(C)C | CC(=O)O[C](F)CP(C)C + [H] | 421
- chloromethyl: CP(C)CC(F)CCl | CP(C)C[C](F)CCl + [H] | 401

Proton affinity:

substituent: molecule | product | proton affinity (kJ/mol)
- ethynyl: C#Cc1cc(CN)ccn1 | C#Cc1cc(CN)cc[nH+]1 | 957
- methoxy: COc1cc(CN)ccn1 | COc1cc(CN)cc[nH+]1 | 962
- cyclopropyl: NCc1ccnc(C2CC2)c1 | NCc1cc[nH+]c(C2CC2)c1 | 972
- formyl: NCc1ccnc(C=O)c1 | NCc1cc[nH+]c(C=O)c1 | 939
- acetamido: CC(=O)Nc1cc(CN)ccn1 | CC(=O)Nc1cc(CN)cc[nH+]1 | 984
- mercapto: NCc1ccnc(S)c1 | NCc1cc[nH+]c(S)c1 | 943
- benzyl: NCc1ccnc(Cc2ccccc2)c1 | NCc1cc[nH+]c(Cc2ccccc2)c1 | 992
- methoxycarbonyl: COC(=O)c1cc(CN)ccn1 | COC(=O)c1cc(CN)cc[nH+]1 | 968